Molecules relaxed and distorted: calculated positions (Å); atoms in the order of the SMILES, hydrogens last

## C=CCC/C(=N/O)OC(C)=O

3.215 eV higher:
22
positions
C -0.692 -1.527 1.914
C -0.171 -0.380 2.038
C -0.575 0.900 1.807
C 0.233 1.784 0.826
C 0.345 1.317 -0.544
N -0.069 2.164 -1.507
O 0.237 1.664 -2.771
O 0.988 0.119 -0.847
C -0.054 -0.811 -1.333
C 0.612 -2.087 -1.744
O -1.117 -0.612 -1.273
H -0.277 -2.541 2.055
H -1.497 -1.550 1.364
H 0.869 -0.439 2.584
H -1.528 0.761 1.136
H -0.822 1.392 2.776
H 1.241 1.726 1.222
H -0.064 2.882 0.962
H -0.284 2.333 -3.380
H -0.081 -2.804 -1.870
H 1.388 -2.263 -0.820
H 1.351 -1.893 -2.551

Relaxed:
22
positions
C -0.682 -1.590 1.854
C -0.054 -0.429 2.035
C -0.631 0.912 1.697
C 0.292 1.794 0.845
C 0.351 1.387 -0.585
N 0.004 2.194 -1.504
O 0.153 1.628 -2.772
O 0.861 0.133 -0.850
C -0.040 -0.814 -1.262
C 0.676 -2.070 -1.636
O -1.220 -0.624 -1.288
H -0.228 -2.525 2.150
H -1.665 -1.629 1.404
H 0.937 -0.424 2.479
H -1.593 0.791 1.200
H -0.813 1.451 2.631
H 1.305 1.763 1.257
H -0.044 2.828 0.869
H -0.183 2.324 -3.341
H -0.050 -2.845 -1.854
H 1.327 -2.375 -0.820
H 1.295 -1.880 -2.510

## S=C(NS)NCCl

Relaxed:
12
positions
S -0.496 -0.633 2.198
C -0.110 -0.630 0.585
N -0.062 -1.810 -0.118
S 0.289 -1.973 -1.754
N 0.168 0.480 -0.111
C 0.211 1.767 0.535
Cl 0.500 2.999 -0.707
H -0.304 -2.624 0.421
H -0.945 -1.787 -2.259
H 0.467 0.407 -1.072
H -0.736 1.980 1.022
H 1.017 1.824 1.260

0.361 eV higher:
12
positions
S -0.496 -0.633 2.198
C -0.110 -0.630 0.585
N -0.062 -1.810 -0.118
S 0.289 -1.973 -1.754
N 0.138 0.487 -0.015
C 0.211 1.767 0.535
Cl 0.500 2.999 -0.707
H -0.304 -2.624 0.421
H -0.945 -1.787 -2.259
H 0.467 0.407 -1.072
H -0.736 1.980 1.022
H 1.017 1.824 1.260

## COCCCCB(O)O

Relaxed:
22
positions
C 1.230 2.148 1.379
O 0.158 1.237 1.220
C -0.445 1.364 -0.059
C -1.651 0.454 -0.125
C -1.368 -1.022 0.149
C -0.427 -1.695 -0.856
B 1.140 -1.572 -0.633
O 2.011 -2.210 -1.476
O 1.723 -0.886 0.379
H 1.646 1.988 2.369
H 2.004 1.971 0.628
H 0.874 3.178 1.295
H -0.748 2.405 -0.214
H 0.291 1.116 -0.833
H -2.389 0.816 0.593
H -2.093 0.560 -1.119
H -2.329 -1.539 0.145
H -0.978 -1.130 1.163
H -0.673 -1.361 -1.871
H -0.639 -2.770 -0.862
H 1.562 -2.698 -2.165
H 1.101 -0.354 0.891

5.715 eV higher:
22
positions
C 1.135 2.272 1.375
O 0.210 1.329 1.196
C -0.432 1.299 -0.070
C -1.706 0.501 -0.043
C -1.376 -1.050 0.061
C -0.428 -1.740 -0.744
B 1.074 -1.676 -0.604
O 1.983 -2.259 -1.358
O 1.805 -0.858 0.444
H 1.574 1.776 2.467
H 1.834 1.870 0.665
H 0.612 3.130 1.190
H -0.725 2.506 -0.199
H 0.271 1.071 -0.705
H -2.465 0.788 0.474
H -2.137 0.423 -0.955
H -2.342 -1.582 0.114
H -0.905 -1.066 1.273
H -0.687 -1.501 -1.962
H -0.563 -2.733 -0.840
H 1.629 -2.744 -2.289
H 1.158 -0.302 0.718

## C=C[C@H]1O[C@@H]1Cc1ccccc1

Relaxed:
24
positions
C -0.059 0.589 -4.786
C -0.333 0.020 -3.612
C -0.181 0.719 -2.326
O -1.210 0.470 -1.348
C 0.109 -0.011 -1.089
C 0.836 0.634 0.060
C 0.380 0.085 1.387
C 1.221 -0.715 2.159
C 0.783 -1.248 3.368
C -0.505 -0.985 3.817
C -1.352 -0.188 3.052
C -0.912 0.344 1.847
H 0.280 1.615 -4.844
H -0.162 0.045 -5.712
H -0.685 -1.002 -3.559
H 0.130 1.757 -2.382
H 0.196 -1.092 -1.151
H 1.908 0.463 -0.061
H 0.661 1.710 0.012
H 2.226 -0.921 1.812
H 1.447 -1.866 3.956
H -0.848 -1.398 4.755
H -2.356 0.020 3.397
H -1.575 0.954 1.247

0.978 eV higher:
24
positions
C -0.059 0.589 -4.786
C -0.333 0.020 -3.612
C -0.181 0.719 -2.326
O -1.210 0.470 -1.348
C 0.109 -0.011 -1.089
C 0.836 0.634 0.060
C 0.380 0.085 1.387
C 1.221 -0.715 2.159
C 0.783 -1.248 3.368
C -0.505 -0.985 3.817
C -1.352 -0.188 3.052
C -0.912 0.344 1.847
H 0.280 1.615 -4.844
H -0.162 0.045 -5.712
H -0.685 -1.002 -3.559
H 0.130 1.757 -2.382
H 0.196 -1.092 -1.151
H 1.908 0.463 -0.061
H 0.609 2.033 -0.001
H 2.226 -0.921 1.812
H 1.447 -1.866 3.956
H -0.848 -1.398 4.755
H -2.356 0.020 3.397
H -1.575 0.954 1.247

## O=S(=O)(O)OCc1ccc(Cl)cc1

0.969 eV higher:
20
positions
O 2.360 -1.832 -0.004
S 2.523 -0.703 -0.942
O 3.667 -0.467 -1.660
O 2.369 0.583 -0.044
O 1.298 -0.730 -1.870
C 0.051 -1.227 -1.439
C -0.581 -0.368 -0.385
C -1.084 0.855 -0.733
C -1.662 1.804 0.179
C -1.625 1.333 1.504
Cl -2.313 2.322 2.807
C -1.087 0.137 1.881
C -0.558 -0.710 0.979
H 1.631 0.535 0.612
H -0.577 -1.230 -2.335
H 0.172 -2.283 -1.035
H -1.054 1.182 -1.766
H -2.086 2.667 -0.045
H -1.178 -0.149 3.004
H -0.120 -1.741 1.217

Relaxed:
20
positions
O 2.360 -1.795 0.002
S 2.525 -0.695 -0.883
O 3.684 -0.498 -1.651
O 2.318 0.634 -0.069
O 1.321 -0.685 -1.895
C 0.048 -1.217 -1.433
C -0.580 -0.349 -0.384
C -1.120 0.890 -0.732
C -1.659 1.725 0.235
C -1.657 1.311 1.564
Cl -2.326 2.346 2.774
C -1.128 0.082 1.933
C -0.588 -0.744 0.952
H 1.624 0.494 0.592
H -0.548 -1.242 -2.340
H 0.212 -2.228 -1.068
H -1.108 1.208 -1.765
H -2.077 2.685 -0.028
H -1.139 -0.220 2.970
H -0.161 -1.699 1.229